# Electron affinities of radicals, computed (isolated molecules, 298.15 K, from a machine-learned potential, ±0.02 eV)

radical,anion,electron affinity (eV)
[O]C(=O)CCCCO,O=C([O-])CCCCO,3.864
O=C(O)[CH]CCCO,O=C(O)[CH-]CCCO,2.264